## Calculated conformers (isolated molecules, atoms numbered as in the SMILES, hydrogens last, from a machine-learned potential, ±0.1 kcal/mol)

### NCNc1nnc(C(=O)[C@H](C(F)F)[C@H]2CCNN2)o1

conformer: shape | energy above the lowest (kcal/mol)
1: H20-N1-C2-N3 81°; N1-C2-N3-C4 -68°; C2-N3-C4-N5 -13°; N6-C7-C8-O9 176°; C7-C8-C10-C11 -125°; hydrogen bond N18-H···O9 2.26 Å | 0.00
2: H20-N1-C2-N3 -59°; N1-C2-N3-C4 -62°; C2-N3-C4-N5 -11°; N6-C7-C8-O9 -179°; C7-C8-C10-C11 28° | 0.41
3: H20-N1-C2-N3 86°; N1-C2-N3-C4 -70°; C2-N3-C4-N5 160°; N6-C7-C8-O9 -179°; C7-C8-C10-C11 -139° | 1.02
4: H20-N1-C2-N3 67°; N1-C2-N3-C4 -63°; C2-N3-C4-N5 164°; N6-C7-C8-O9 -178°; C7-C8-C10-C11 -141° | 2.55
5: H20-N1-C2-N3 59°; N1-C2-N3-C4 63°; C2-N3-C4-N5 10°; N6-C7-C8-O9 -178°; C7-C8-C10-C11 -75° | 2.89

### CN(C)[C@H]1CC[C@@H](Br)c2ccccc21

1: C1-N2-C4-C5 68° | 0.00
2: C1-N2-C4-C5 -82° | 2.91
3: C1-N2-C4-C5 -177° | 3.00
4: C1-N2-C4-C5 -104° | 4.72
5: C1-N2-C4-C5 -47° | 5.61

### CC(C)(C)c1ccc2cccc(S)c2c1

1: C1-C2-C5-C6 -60°; C11-C12-S13-H30 -128° | 0.00
2: C1-C2-C5-C6 -1°; C11-C12-S13-H30 127° | 0.81

### N#C[C@H](CF)CCF

1: C2-C3-C4-F5 176°; C2-C3-C6-C7 -64°; C3-C6-C7-F8 -61° | 0.00
2: C2-C3-C4-F5 62°; C2-C3-C6-C7 -63°; C3-C6-C7-F8 -62° | 0.78
3: C2-C3-C4-F5 -72°; C2-C3-C6-C7 178°; C3-C6-C7-F8 53° | 0.82
4: C2-C3-C4-F5 175°; C2-C3-C6-C7 53°; C3-C6-C7-F8 68° | 0.89
5: C2-C3-C4-F5 173°; C2-C3-C6-C7 -163°; C3-C6-C7-F8 60° | 1.56

### O=C(Oc1ccccc1)n1ccnn1

1: O1-C2-O3-C4 1°; C2-O3-C4-C5 -60°; O1-C2-N10-C11 0° | 0.00
2: O1-C2-O3-C4 0°; C2-O3-C4-C5 -62°; O1-C2-N10-C11 180° | 1.33
3: O1-C2-O3-C4 0°; C2-O3-C4-C5 130°; O1-C2-N10-C11 -177° | 1.39

### NC(=O)COCB(O)O

1: H10-N1-C2-O3 176°; N1-C2-C4-O5 -17°; C2-C4-O5-C6 -80°; C4-O5-C6-B7 -176°; O5-C6-B7-O8 4°; hydrogen bond O8-H···O5 2.16 Å | 0.00
2: H10-N1-C2-O3 -177°; N1-C2-C4-O5 13°; C2-C4-O5-C6 -171°; C4-O5-C6-B7 -171°; O5-C6-B7-O8 11°; hydrogen bond O8-H···O5 2.21 Å | 0.23
3: H10-N1-C2-O3 -157°; N1-C2-C4-O5 -7°; C2-C4-O5-C6 129°; C4-O5-C6-B7 -72°; O5-C6-B7-O8 -8° | 2.03
4: H10-N1-C2-O3 -173°; N1-C2-C4-O5 18°; C2-C4-O5-C6 79°; C4-O5-C6-B7 178°; O5-C6-B7-O8 -4°; hydrogen bond O8-H···O5 2.16 Å | 2.46